**Calculated vibrations of CC(C)[C@H]1[C@H](O[C@H](C)Br)[C@](Br)(CS)S[C@@H]2OCOC[C@@]21C(F)(F)F, C14H21Br2F3O3S2 (gas phase, harmonic)**

Harmonic vibrations (cm^-1): 29, 38, 65, 78, 83, 86, 95, 112, 121, 126, 140, 158, 175, 180, 203, 204, 209, 232, 233, 244, 248, 253, 267, 275, 288, 294, 302, 312, 326, 342, 369, 370, 398, 428, 436, 456, 463, 517, 528, 548, 559, 596, 600, 622, 651, 687, 694, 745, 773, 798, 806, 827, 851, 910, 924, 936, 938, 961, 979, 984, 1002, 1009, 1043, 1048, 1059, 1082, 1100, 1106, 1128, 1135, 1147, 1154, 1156, 1174, 1184, 1204, 1220, 1223, 1241, 1258, 1270, 1273, 1280, 1294, 1300, 1305, 1338, 1356, 1362, 1371, 1388, 1404, 1406, 1409, 1420, 1425, 1431, 1440, 1448, 1464, 1488, 1494, 1497, 1498, 1510, 1515, 1523, 1528, 2726, 2976, 3007, 3035, 3048, 3054, 3065, 3079, 3082, 3083, 3102, 3104, 3104, 3133, 3134, 3140, 3144, 3156, 3159, 3168, 3170
Zero-point energy: 218.5 kcal/mol
Entropy at 298.15 K (vibrations below 60 cm^-1 counted as 60): 709.3 J/(mol K)
Rotational constants (GHz): 0.219, 0.123, 0.111